Enthalpies of isomers, calculated (isolated molecules, 298.15 K)

C5H10BNO4 (±0.5 kcal/mol)

isomer	enthalpy above the lowest of these (kcal/mol)
O=C(O)N(B(O)O)C1CCC1	0.0
NC(=O)C[C@@H](CC=O)B(O)O	10.3
C/N=C(\CB(O)O)CC(=O)O	17.2
CC(=O)N/C=C(\O)CB(O)O	20.2
CC(=O)N/C=C\[C@@H](O)B(O)O	26.7
CO[C@@](O)(CCC#N)B(O)O	37.6
N#C[C@@](O)(CCCO)B(O)O	38.0
COC/C=N/C(=O)CB(O)O	43.8

C7H12N2O2S (±0.5 kcal/mol)

isomer	enthalpy above the lowest of these (kcal/mol)
CS[C@@H]1CCN(C(N)=O)C(=O)C1	0.0
CSN1CC[C@@H](C(N)=O)CC1=O	15.6
NC(=O)[C@@H]1CCC[C@@](N)(C=O)S1	18.1
CC(=O)N[C@@H]1CCN(S)C(=O)C1	19.4
CC(C)c1cc(S(C)(=O)=O)[nH]n1	47.7
CN(C)c1ccc(S(C)(=O)=O)[nH]1	52.0
COc1c(SC)cnn1CCO	61.8
C#CC[C@@H](N)C(=O)NC[S@@](C)=O	75.9

C7H11N3O2 (±0.5 kcal/mol)

isomer	enthalpy above the lowest of these (kcal/mol)
NC(=O)c1cncn1CCCO	0.0
Nc1cnccc1NOCCO	56.6
CC(C)(C)c1nc([N+](=O)[O-])c[nH]1	65.0
C1CCC(COc2nnon2)C1	77.8

C7H10F2O2S (±0.5 kcal/mol)

isomer	enthalpy above the lowest of these (kcal/mol)
O=C(O)[C@@H]1SCCC[C@@H]1C(F)F	0.0
CC(=O)CCSC(=O)CC(F)F	13.3
CC(=O)CCOC(=S)CC(F)F	26.6
CS(=O)(=O)[C@@H]1[C@H]2CC[C@]21C(F)F	62.1
C=C[C@@H](O/C=C\C(F)F)[S@](C)=O	74.7
C=C[C@@H](O/C=C/[S@@](C)=O)C(F)F	75.0

C10H12N2O (±0.2 kcal/mol)

isomer	enthalpy above the lowest of these (kcal/mol)
N/C=C\[C@@H](C=O)c1ccc(N)cc1	0.0
N/C=C/[C@@H](C=O)c1ccc(N)cc1	2.8

C10H15NOSi (±0.2 kcal/mol)

isomer	enthalpy above the lowest of these (kcal/mol)
C/N=C(\C[SiH3])c1ccc(OC)cc1	0.0
C/N=C(/C[SiH3])c1ccc(OC)cc1	1.8

C11H13NO2S (±0.2 kcal/mol)

isomer	enthalpy above the lowest of these (kcal/mol)
CS/C(O)=C/C(=O)Cc1ccc(N)cc1	0.0
CS/C(O)=C\C(=O)Cc1ccc(N)cc1	12.9

C13H16O2 (±0.2 kcal/mol)

isomer	enthalpy above the lowest of these (kcal/mol)
C=C[C@@H](OC/C=C\O)c1ccc(C)cc1	0.0
C=C[C@@H](OC/C=C/O)c1ccc(C)cc1	2.4